Tautomers (calculated, gas phase, 298.15 K, machine-learned potential, ±1.9 kJ/mol)

tautomer A,tautomer B,ΔH (A to B) (kJ/mol),ΔG (A to B) (kJ/mol)
NCc1nc(C(=O)O)c[nH]1,NCC1=NC(C(=O)O)C=N1,95.7,94.0
NCc1nc(C(=O)O)c[nH]1,NCc1ncc(C(=O)O)[nH]1,-1.0,-2.2
NCc1nc(C(=O)O)c[nH]1,NCC1=NC(=C(O)O)C=N1,110.6,109.7